Tautomers, computed (gas phase, 298.15 K, ±1.5 kJ/mol)

tautomer A: tautomer B; ΔH (A to B) (kJ/mol); ΔG (A to B) (kJ/mol)
CC(CCCl)C(=O)O: CC(CCCl)=C(O)O; 99.1; 98.9
CC(CCCl)[N+](=O)[O-]: CC(CCCl)=[N+]([O-])O; 45.3; 42.3
CC(CCF)C(=O)O: CC(CCF)=C(O)O; 96.7; 97.7
CC(CCF)[N+](=O)[O-]: CC(CCF)=[N+]([O-])O; 46.2; 43.2
CC(CCS)C(N)=O: CC(CCS)=C(N)O; 90.6; 92.0
CC(CCS)C(N)=O: CC(CCS)C(=N)O; 56.7; 56.8
CC(CCS)[N+](=O)[O-]: CC(CCS)=[N+]([O-])O; 49.5; 45.4
CC(CN)CCC(N)=O: CC(CN)CCC(=N)O; 52.4; 48.0
CC(CN)CCC(N)=O: CC(CN)CC=C(N)O; 85.0; 84.3
CC(CN)CC[N+](=O)[O-]: CC(CN)CC=[N+]([O-])O; 51.2; 49.4